Bonds broken and formed, calculated (isolated molecules, 298.15 K, bond dissociation enthalpies in kcal/mol, ±0.6 kcal/mol)

COC(=O)c1cc(P(C)C)[nH]n1 + Br (hydrogen bromide) -> CBr (bromomethane) + CP(C)c1cc(C(=O)O)n[nH]1; broken C-O in COC(=O)c1cc(P(C)C)[nH]n1 87.9, Br-H in Br (hydrogen bromide) 87.2; formed C-Br in CBr (bromomethane) 70.2, O-H in CP(C)c1cc(C(=O)O)n[nH]1 110.7; ΔH 175.1 - 180.9 = -5.8 kcal/mol